**Calculated acidities of C=C(C)C1CN1S(C)=O (gas phase, 298.15 K, ±0.5 kcal/mol)**

ion formed: atom | deprotonation enthalpy (kcal/mol)
C=C(C)C1CN1S([CH2-])=O: C | 372.8